Heats of reaction, calculated (isolated molecules, 298.15 K, machine-learned potential, ±0.03 eV)

reaction: type; ΔH (eV); ΔG (eV); log10 K
- NCc1ccc(S)cc1 + methane (C) → methylamine (CN) + Cc1ccc(S)cc1: exchange of groups with methane; 0.179; 0.072; -1.2
- NCc1ccc(S)cc1 + nitric acid (O[N+](=O)[O-]) → NCc1ccc(S)c([N+](=O)[O-])c1 + water (O): nitration of the aromatic ring with nitric acid; -1.212; -1.118; 18.9
- NCc1ccc(S)cc1 + chlorine (ClCl) → NCc1ccc(S)cc1Cl + hydrogen chloride (Cl): chlorination of the aromatic ring; -1.298; -1.258; 21.3
- NCc1ccc(S)cc1 + chlorine (ClCl) → NC(Cl)c1ccc(S)cc1 + hydrogen chloride (Cl): chlorination of a saturated carbon; -1.482; -1.429; 24.2